Bond strengths, computed (gas phase, 298.15 K, some bonds left out, from a machine-learned potential, ±0.02 eV)

**CCc1cc(C#N)no1**

bond: radicals formed; bond dissociation enthalpy (eV)
- C-C: [CH3] + [CH2]c1cc(C#N)no1; 3.404
- C-H: C[CH]c1cc(C#N)no1 + [H]; 3.776
- C-H: [CH2]Cc1cc(C#N)no1 + [H]; 4.454
- C-C: [CH2]C + N#Cc1c[c]on1; 4.915
- C-H: CCc1[c]c(C#N)no1 + [H]; 5.323
- C-C: CCc1c[c]no1 + [C]#N; 5.767

**Cc1cccc(CCC=O)c1**

- C-C: [CH2]c1cccc(C)c1 + [CH2]C=O; 3.071
- C-C: [CH2]Cc1cccc(C)c1 + [CH]=O; 3.653
- C-H: Cc1cccc([CH]CC=O)c1 + [H]; 3.815
- C-H: Cc1cccc(CC[C]=O)c1 + [H]; 3.861
- C-H: [CH2]c1cccc(CCC=O)c1 + [H]; 3.883
- C-H: Cc1cccc(C[CH]C=O)c1 + [H]; 3.922
- C-C: Cc1c[c]ccc1 + [CH2]CC=O; 4.444
- C-C: [CH3] + O=CCCc1c[c]ccc1; 4.472
- C-H: Cc1[c]c(CCC=O)ccc1 + [H]; 4.870
- C-H: Cc1c[c]cc(CCC=O)c1 + [H]; 4.877
- C-H: Cc1cc[c]c(CCC=O)c1 + [H]; 4.886
- C-H: Cc1[c]ccc(CCC=O)c1 + [H]; 4.894

**CC(C)c1ccc(CO)o1**

- C-C: [CH3] + C[CH]c1ccc(CO)o1; 3.210
- C-O: [CH2]c1ccc(C(C)C)o1 + [OH]; 3.350
- C-H: CC(C)c1ccc([CH]O)o1 + [H]; 3.510
- C-H: C[C](C)c1ccc(CO)o1 + [H]; 3.586
- C-H: [CH2]C(C)c1ccc(CO)o1 + [H]; 4.456
- O-H: CC(C)c1ccc(C[O])o1 + [H]; 4.613
- C-C: CC(C)c1cc[c]o1 + [CH2]O; 4.670
- C-C: C[CH]C + OCc1cc[c]o1; 4.802
- C-H: CC(C)c1[c]cc(CO)o1 + [H]; 5.188
- C-H: CC(C)c1c[c]c(CO)o1 + [H]; 5.189

**OCC=Cc1ccc(Cl)cc1**

- C-O: [OH] + [CH2]C=Cc1ccc(Cl)cc1; 3.239
- C-H: O[CH]C=Cc1ccc(Cl)cc1 + [H]; 3.294
- C-Cl: OCC=Cc1cc[c]cc1 + [Cl]; 4.214
- C-C: [CH2]O + [CH]=Cc1ccc(Cl)cc1; 4.238
- C-H: OCC=[C]c1ccc(Cl)cc1 + [H]; 4.506
- O-H: [O]CC=Cc1ccc(Cl)cc1 + [H]; 4.587
- C-H: OC[C]=Cc1ccc(Cl)cc1 + [H]; 4.743
- C-H: OCC=Cc1[c]cc(Cl)cc1 + [H]; 4.873
- C-H: OCC=Cc1c[c]c(Cl)cc1 + [H]; 4.961
- C-C: [CH]=CCO + Clc1cc[c]cc1; 5.089

**COC(=O)C(C)c1cc2c(N)cncc2c(OCN)c1Cl**

- C-O: COC(=O)C(C)c1cc2c(N)cncc2c([O])c1Cl + [CH2]N; 2.466
- C-C: COC(=O)[CH]c1cc2c(N)cncc2c(OCN)c1Cl + [CH3]; 3.134
- C-C: CO[C]=O + C[CH]c1cc2c(N)cncc2c(OCN)c1Cl; 3.399
- N-H: COC(=O)C(C)c1cc2c([NH])cncc2c(OCN)c1Cl + [H]; 3.779
- C-O: [CH3] + CC(C([O])=O)c1cc2c(N)cncc2c(OCN)c1Cl; 3.823
- C-H: COC(=O)[C](C)c1cc2c(N)cncc2c(OCN)c1Cl + [H]; 3.881
- C-Cl: COC(=O)C(C)c1[c]c(OCN)c2cncc(N)c2c1 + [Cl]; 3.938
- C-N: [CH2]Oc1c(Cl)c(C(C)C(=O)OC)cc2c(N)cncc12 + [NH2]; 3.943
- C-C: C[CH]C(=O)OC + NCOc1c(Cl)[c]cc2c(N)cncc12; 4.154
- C-H: COC(=O)C(C)c1cc2c(N)cncc2c(O[CH]N)c1Cl + [H]; 4.224
- C-H: [CH2]OC(=O)C(C)c1cc2c(N)cncc2c(OCN)c1Cl + [H]; 4.293
- C-O: COC(=O)C(C)c1cc2c(N)cncc2[c]c1Cl + NC[O]; 4.353
- C-O: C[O] + CC([C]=O)c1cc2c(N)cncc2c(OCN)c1Cl; 4.379
- C-H: [CH2]C(C(=O)OC)c1cc2c(N)cncc2c(OCN)c1Cl + [H]; 4.430
- N-H: COC(=O)C(C)c1cc2c(N)cncc2c(OC[NH])c1Cl + [H]; 4.472
- C-N: COC(=O)C(C)c1cc2[c]cncc2c(OCN)c1Cl + [NH2]; 4.537
- C-H: COC(=O)C(C)c1cc2c(N)cn[c]c2c(OCN)c1Cl + [H]; 4.626
- C-H: COC(=O)C(C)c1cc2c(N)[c]ncc2c(OCN)c1Cl + [H]; 4.663
- C-H: COC(=O)C(C)c1[c]c2c(N)cncc2c(OCN)c1Cl + [H]; 4.859

**COC(=O)C(NC(=O)c1ccccc1)OC**

- C-O: COC(=O)[CH]NC(=O)c1ccccc1 + C[O]; 3.069
- C-O: COC(=O)C([O])NC(=O)c1ccccc1 + [CH3]; 3.725
- C-C: CO[C]=O + CO[CH]NC(=O)c1ccccc1; 3.737
- C-N: CO[CH]C(=O)OC + [NH]C(=O)c1ccccc1; 3.749
- C-H: CO[C](NC(=O)c1ccccc1)C(=O)OC + [H]; 3.817
- C-O: [CH3] + COC(NC(=O)c1ccccc1)C([O])=O; 3.874
- C-H: [CH2]OC(NC(=O)c1ccccc1)C(=O)OC + [H]; 4.223
- C-N: COC(=O)C([NH])OC + O=[C]c1ccccc1; 4.266
- C-H: [CH2]OC(=O)C(NC(=O)c1ccccc1)OC + [H]; 4.331
- C-C: COC(=O)C(N[C]=O)OC + [c]1ccccc1; 4.417
- C-O: C[O] + COC([C]=O)NC(=O)c1ccccc1; 4.422
- N-H: COC(=O)C([N]C(=O)c1ccccc1)OC + [H]; 4.734
- C-H: COC(=O)C(NC(=O)c1[c]cccc1)OC + [H]; 4.813
- C-H: COC(=O)C(NC(=O)c1cc[c]cc1)OC + [H]; 4.897
- C-H: COC(=O)C(NC(=O)c1c[c]ccc1)OC + [H]; 4.900

**C=CCC(=O)NCS**

- C-S: [CH2]NC(=O)CC=C + [SH]; 2.989
- C-C: [CH2]C=C + O=[C]NCS; 3.241
- C-H: C=C[CH]C(=O)NCS + [H]; 3.570
- S-H: C=CCC(=O)NC[S] + [H]; 3.838
- C-N: C=CCC([NH])=O + [CH2]S; 3.991
- C-H: C=CCC(=O)N[CH]S + [H]; 4.037
- C-C: [CH]=C + [CH2]C(=O)NCS; 4.217
- C-N: C=CC[C]=O + [NH]CS; 4.222
- C-H: C=[C]CC(=O)NCS + [H]; 4.694
- N-H: C=CCC(=O)[N]CS + [H]; 4.725
- C-H: [CH]=CCC(=O)NCS + [H]; 4.850

**CCC(=O)N(C(C)=O)c1ccncn1**

- C-C: [CH3] + [CH2]C(=O)N(C(C)=O)c1ccncn1; 3.715
- C-C: [CH2]C + CC(=O)N([C]=O)c1ccncn1; 3.764
- C-N: CC[C]=O + CC(=O)[N]c1ccncn1; 3.783
- C-C: CCC(=O)N([C]=O)c1ccncn1 + [CH3]; 3.799
- C-H: C[CH]C(=O)N(C(C)=O)c1ccncn1 + [H]; 3.989
- C-H: [CH2]C(=O)N(C(=O)CC)c1ccncn1 + [H]; 4.243
- C-H: [CH2]CC(=O)N(C(C)=O)c1ccncn1 + [H]; 4.421
- C-N: CCC(=O)[N]C(C)=O + [c]1ccncn1; 4.461
- C-H: CCC(=O)N(C(C)=O)c1c[c]ncn1 + [H]; 4.675
- C-H: CCC(=O)N(C(C)=O)c1ccn[c]n1 + [H]; 4.740
- C-H: CCC(=O)N(C(C)=O)c1[c]cncn1 + [H]; 5.002